Conformers of C1CC[C@H]2[C@@H](C1)C[C@H]1CCSC[C@H]12, calculated (isolated molecules, atoms numbered as in the SMILES, hydrogens last, machine-learned potential, ±0.1 kcal/mol)

| conformer | shape | relative energy (kcal/mol) |
| --- | --- | --- |
| 1 | differs in other angles | 0.00 |
| 2 | differs in other angles | 3.16 |
| 3 | differs in other angles | 5.13 |
| 4 | differs in other angles | 6.04 |